## Tautomers, calculated (gas phase, 298.15 K, from a machine-learned potential, ±0.5 kcal/mol)

{"tautomer_a": "O=C1CC(=C(O)O)CN1C1CC1", "tautomer_b": "O=C(O)C1CC(=O)N(C2CC2)C1", "delta_h_a_to_b_kcal_per_mol": -24.4, "delta_g_a_to_b_kcal_per_mol": -23.4, "b_at_equilibrium": ">99"}
{"tautomer_a": "OC1=CC(=C(O)O)CN1C1CC1", "tautomer_b": "O=C(O)C1CC(=O)N(C2CC2)C1", "delta_h_a_to_b_kcal_per_mol": -47.8, "delta_g_a_to_b_kcal_per_mol": -47.1, "b_at_equilibrium": ">99"}
{"tautomer_a": "O=C(O)C1C=C(O)N(C2CC2)C1", "tautomer_b": "O=C(O)C1CC(=O)N(C2CC2)C1", "delta_h_a_to_b_kcal_per_mol": -25.3, "delta_g_a_to_b_kcal_per_mol": -25.2, "b_at_equilibrium": ">99"}